Calculated reaction energies (gas phase, 298.15 K, ±0.04 eV):

| reaction | type | ΔH (eV) |
| --- | --- | --- |
| CC(=O)Oc1cc(S)cc(C(C)(C)C)n1 + chlorine (ClCl) -> CC(=O)Oc1cc(S)cc(C(C)(C)CCl)n1 + hydrogen chloride (Cl) | chlorination of a saturated carbon | -1.288 |
| CC(=O)Oc1cc(S)cc(C(C)(C)C)n1 + methane (C) -> ethane (CC) + CC(=O)Oc1cc(S)cc(C(C)C)n1 | exchange of groups with methane | 0.148 |